**Conformers, computed (isolated molecules, atoms numbered as in the SMILES, hydrogens last, ±0.004 eV)**

O=C(CCO)C[C@@H](O)c1ccc(Cl)cc1:

conformer  shape                                                                                                                     relative energy (eV)
1          O1-C2-C3-C4 -4°; C2-C3-C4-O5 63°; C3-C4-O5-H20 -66°; O1-C2-C6-C7 70°; C2-C6-C7-O8 61°; hydrogen bond O5-H···O1 2.17 Å     0.000
2          O1-C2-C3-C4 73°; C2-C3-C4-O5 61°; C3-C4-O5-H20 -174°; O1-C2-C6-C7 -9°; C2-C6-C7-O8 61°; hydrogen bond O8-H···O1 2.05 Å    0.007
3          O1-C2-C3-C4 4°; C2-C3-C4-O5 -63°; C3-C4-O5-H20 65°; O1-C2-C6-C7 65°; C2-C6-C7-O8 62°; hydrogen bond O5-H···O1 2.16 Å      0.014
4          O1-C2-C3-C4 -5°; C2-C3-C4-O5 180°; C3-C4-O5-H20 -179°; O1-C2-C6-C7 -11°; C2-C6-C7-O8 62°; hydrogen bond O8-H···O1 2.04 Å  0.038
5          O1-C2-C3-C4 145°; C2-C3-C4-O5 -58°; C3-C4-O5-H20 -176°; O1-C2-C6-C7 0°; C2-C6-C7-O8 60°; hydrogen bond O8-H···O1 2.08 Å   0.053

O=C(CCO)C[C@@H](O)c1cccs1:

conformer  shape                                                                                                                                                  relative energy (eV)
1          O1-C2-C3-C4 1°; C2-C3-C4-O5 63°; C3-C4-O5-H18 -69°; O1-C2-C6-C7 52°; C2-C6-C7-O8 -65°; hydrogen bond O5-H···O1 2.22 Å; hydrogen bond O8-H···O1 1.97 Å  0.000
2          O1-C2-C3-C4 -8°; C2-C3-C4-O5 66°; C3-C4-O5-H18 -67°; O1-C2-C6-C7 -8°; C2-C6-C7-O8 62°; hydrogen bond O5-H···O1 2.18 Å; hydrogen bond O8-H···O1 2.08 Å  0.005
3          O1-C2-C3-C4 -1°; C2-C3-C4-O5 -62°; C3-C4-O5-H18 68°; O1-C2-C6-C7 -29°; C2-C6-C7-O8 171°; hydrogen bond O5-H···O1 2.19 Å                                0.037
4          O1-C2-C3-C4 -119°; C2-C3-C4-O5 58°; C3-C4-O5-H18 -77°; O1-C2-C6-C7 53°; C2-C6-C7-O8 66°; hydrogen bond O5-H···O8 1.98 Å                                0.053
5          O1-C2-C3-C4 4°; C2-C3-C4-O5 -64°; C3-C4-O5-H18 66°; O1-C2-C6-C7 -68°; C2-C6-C7-O8 172°; hydrogen bond O5-H···O1 2.17 Å                                 0.105

O=C(CCc1ccccc1)C[C@@H](O)Br:

conformer  shape                                                                                                                          relative energy (eV)
1          O1-C2-C3-C4 2°; C2-C3-C4-C5 -179°; C3-C4-C5-C6 85°; O1-C2-C11-C12 46°; C2-C11-C12-O13 -59°; hydrogen bond O13-H···O1 1.90 Å    0.000
2          O1-C2-C3-C4 -17°; C2-C3-C4-C5 -72°; C3-C4-C5-C6 101°; O1-C2-C11-C12 53°; C2-C11-C12-O13 -61°; hydrogen bond O13-H···O1 1.92 Å  0.001
3          O1-C2-C3-C4 62°; C2-C3-C4-C5 62°; C3-C4-C5-C6 81°; O1-C2-C11-C12 22°; C2-C11-C12-O13 -53°; hydrogen bond O13-H···O1 1.90 Å     0.017
4          O1-C2-C3-C4 -75°; C2-C3-C4-C5 -67°; C3-C4-C5-C6 100°; O1-C2-C11-C12 5°; C2-C11-C12-O13 -49°; hydrogen bond O13-H···O1 1.93 Å   0.030
5          O1-C2-C3-C4 -99°; C2-C3-C4-C5 -179°; C3-C4-C5-C6 87°; O1-C2-C11-C12 33°; C2-C11-C12-O13 -56°; hydrogen bond O13-H···O1 1.88 Å  0.039

O=C(CCc1ccccc1)C[C@@H](O)C(=O)O:

conformer  shape                                                                                                                                                            relative energy (eV)
1          O1-C2-C3-C4 -75°; C2-C3-C4-C5 -58°; C3-C4-C5-C6 -78°; O1-C2-C11-C12 19°; C2-C11-C12-O13 160°; hydrogen bond O13-H···O15 1.97 Å; hydrogen bond O16-H···O1 1.73 Å  0.000
2          O1-C2-C3-C4 75°; C2-C3-C4-C5 56°; C3-C4-C5-C6 78°; O1-C2-C11-C12 -14°; C2-C11-C12-O13 61°; hydrogen bond O13-H···O1 2.00 Å; hydrogen bond O16-H···O13 1.89 Å     0.012
3          O1-C2-C3-C4 8°; C2-C3-C4-C5 180°; C3-C4-C5-C6 -85°; O1-C2-C11-C12 24°; C2-C11-C12-O13 158°; hydrogen bond O13-H···O15 1.97 Å; hydrogen bond O16-H···O1 1.73 Å    0.040
4          O1-C2-C3-C4 -18°; C2-C3-C4-C5 -69°; C3-C4-C5-C6 111°; O1-C2-C11-C12 61°; C2-C11-C12-O13 -70°; hydrogen bond O13-H···O1 2.12 Å                                    0.073

O=C(CCc1ccccc1)C[C@@H](O)[SiH3]:

conformer  shape                                                                                                                         relative energy (eV)
1          O1-C2-C3-C4 74°; C2-C3-C4-C5 57°; C3-C4-C5-C6 80°; O1-C2-C11-C12 -10°; C2-C11-C12-O13 63°; hydrogen bond O13-H···O1 2.10 Å    0.000
2          O1-C2-C3-C4 40°; C2-C3-C4-C5 65°; C3-C4-C5-C6 78°; O1-C2-C11-C12 -74°; C2-C11-C12-O13 69°; hydrogen bond O13-H···O1 2.09 Å    0.063
3          O1-C2-C3-C4 133°; C2-C3-C4-C5 -52°; C3-C4-C5-C6 136°; O1-C2-C11-C12 -1°; C2-C11-C12-O13 60°; hydrogen bond O13-H···O1 2.11 Å  0.082
4          O1-C2-C3-C4 86°; C2-C3-C4-C5 180°; C3-C4-C5-C6 -90°; O1-C2-C11-C12 -7°; C2-C11-C12-O13 62°; hydrogen bond O13-H···O1 2.10 Å   0.084
5          O1-C2-C3-C4 9°; C2-C3-C4-C5 -180°; C3-C4-C5-C6 95°; O1-C2-C11-C12 16°; C2-C11-C12-O13 -62°; hydrogen bond O13-H···O1 2.06 Å   0.102

O=C(CCl)C[C@@H](O)B(O)O:

conformer  shape                                                                                                                                                       relative energy (eV)
1          O1-C2-C3-Cl4 -154°; O1-C2-C5-C6 -9°; C2-C5-C6-O7 63°; C5-C6-O7-H16 -65°; C5-C6-B8-O9 -128°; hydrogen bond O7-H···O1 2.14 Å; hydrogen bond O9-H···O7 2.12 Å  0.000
2          O1-C2-C3-Cl4 -7°; O1-C2-C5-C6 -23°; C2-C5-C6-O7 -68°; C5-C6-O7-H16 -74°; C5-C6-B8-O9 -134°; hydrogen bond O9-H···O7 2.21 Å                                  0.142
3          O1-C2-C3-Cl4 -9°; O1-C2-C5-C6 -30°; C2-C5-C6-O7 -70°; C5-C6-O7-H16 -71°; C5-C6-B8-O9 -134°                                                                  0.436

18
O=C(CCl)C[C@@H](O)B(O)O conformer 1, 0.000 eV
O -1.8074 -0.6296 -1.3278
C -1.3147 0.4130 -0.9494
C -2.0177 1.7032 -1.3331
Cl -0.9474 3.1186 -1.4114
C -0.0842 0.4642 -0.0864
C 0.3248 -0.9108 0.4229
O 0.6852 -1.7804 -0.6536
B 1.5739 -0.8493 1.3953
O 2.6547 -1.6320 1.1652
O 1.5380 0.0030 2.4544
H -2.4930 1.5720 -2.2989
H -2.7781 1.9110 -0.5823
H 0.7188 0.9112 -0.6786
H -0.2586 1.1538 0.7433
H -0.5265 -1.3373 0.9676
H -0.1096 -1.9161 -1.1780
H 2.5031 -2.1536 0.3696
H 2.3386 -0.0408 2.9812

18
O=C(CCl)C[C@@H](O)B(O)O conformer 2, 0.142 eV
O -0.8239 -1.3028 0.3357
C -1.0028 -0.1595 0.6702
C -2.0448 0.2586 1.6867
Cl -3.0996 -1.0579 2.1909
C -0.1977 0.9800 0.0815
C 1.1321 0.4859 -0.4656
O 1.9933 0.0424 0.5920
B 0.9617 -0.7282 -1.4785
O 1.7465 -1.8294 -1.3974
O 0.0989 -0.5572 -2.5182
H -1.5318 0.6476 2.5654
H -2.6560 1.0581 1.2714
H -0.7930 1.4041 -0.7328
H -0.0636 1.7714 0.8239
H 1.6063 1.3111 -1.0080
H 2.3274 0.8054 1.0658
H 2.2767 -1.8001 -0.5965
H 0.0703 -1.3293 -3.0866

18
O=C(CCl)C[C@@H](O)B(O)O conformer 3, 0.436 eV
O -1.4689 0.2230 -0.4383
C -0.8607 -0.8032 -0.2635
C -1.3930 -2.1633 -0.6596
Cl -3.0775 -2.1383 -1.1742
C 0.5050 -0.8146 0.3902
C 1.2516 0.4820 0.0941
O 1.6200 0.5407 -1.2815
B 0.3681 1.7443 0.4845
O 0.2723 2.7859 -0.3795
O -0.1085 1.7304 1.7700
H -0.7844 -2.5381 -1.4820
H -1.2916 -2.8527 0.1768
H 0.3382 -0.9159 1.4666
H 1.0782 -1.6874 0.0675
H 2.1474 0.5054 0.7268
H 2.3209 -0.0965 -1.4309
H -0.2793 3.5091 -0.0812
H -0.6379 2.4893 2.0141